## Computed proton affinity by substituent (gas phase, 298.15 K, ±2 kJ/mol)

substituent	molecule	product	proton affinity (kJ/mol)
ethynyl	C#CCNC(=O)OCO	C#CCNC(=O)[OH+]CO	747
methylthio	CSCNC(=O)OCO	CSCNC(=O)[OH+]CO	747
acetoxy	CC(=O)OCNC(=O)OCO	CC(=O)OCNC(=O)[OH+]CO	748
H	CNC(=O)OCO	CNC(=O)[OH+]CO	753
vinyl	C=CCNC(=O)OCO	C=CCNC(=O)[OH+]CO	757
methyl	CCNC(=O)OCO	CCNC(=O)[OH+]CO	759
ethyl	CCCNC(=O)OCO	CCCNC(=O)[OH+]CO	761
hydroxy	O=C(NCO)OCO	O=C(NCO)[OH+]CO	761
isopropyl	CC(C)CNC(=O)OCO	CC(C)CNC(=O)[OH+]CO	763
tert-butyl	CC(C)(C)CNC(=O)OCO	CC(C)(C)CNC(=O)[OH+]CO	764
cyclopropyl	O=C(NCC1CC1)OCO	O=C(NCC1CC1)[OH+]CO	766
mercapto	O=C(NCS)OCO	O=C(NCS)[OH+]CO	769
benzyl	O=C(NCCc1ccccc1)OCO	O=C(NCCc1ccccc1)[OH+]CO	780
phenyl	O=C(NCc1ccccc1)OCO	O=C(NCc1ccccc1)[OH+]CO	788